## Conformers of C[C@H]1O[C@H]1P(C)C, calculated (gas phase, atoms numbered as in the SMILES, hydrogens last, from a machine-learned potential, ±0.4 kJ/mol)

conformer: shape; ΔE (kJ/mol)
1: O3-C4-P5-C6 176°; 0.00
2: O3-C4-P5-C6 -124°; 7.47
3: O3-C4-P5-C6 52°; 20.25